Proton affinities of CC(=O)CC=CC(=O)CCC(=O)O, computed (gas phase, 298.15 K, ±2 kJ/mol)

ion formed                   atom  proton affinity (kJ/mol)
CC(=O)CC=CC(=[OH+])CCC(=O)O  O     923.4
CC(=[OH+])CC=CC(=O)CCC(=O)O  O     864.5